Acidities, calculated (isolated molecules, 298.15 K, from a machine-learned potential, ±2 kJ/mol):

OCc1cc(-c2ccccc2)no1:

ion formed               atom  deprotonation enthalpy (kJ/mol)
[O-]Cc1cc(-c2ccccc2)no1  O     1507.6

OCc1cc(-c2ccncc2)no1:

ion formed               atom  deprotonation enthalpy (kJ/mol)
[O-]Cc1cc(-c2ccncc2)no1  O     1494.4